Isomers (computed, isolated molecules, 298.15 K)

**C9H10O3S2 (±0.2 kcal/mol)**

isomer	enthalpy above the lowest of these (kcal/mol)
C[S@@](=O)[C@@H]1C(=O)OC[C@H]1c1cccs1	0.0
C[S@@](=O)[C@@H]1C(=O)OC[C@@H]1c1cccs1	0.1
C[S@@](=O)[C@H]1C(=O)OC[C@@H]1c1cccs1	0.2
C[S@@](=O)[C@H]1C(=O)OC[C@H]1c1cccs1	1.1

**C4H9BrOS (±0.3 kcal/mol)**

isomer	enthalpy above the lowest of these (kcal/mol)
CS[C@@H](Br)CCO	0.0
CO[C@@H](Br)CSC	5.7
COCC[C@@H](S)Br	9.2

**C5H7NS (±0.17 kcal/mol)**

isomer	enthalpy above the lowest of these (kcal/mol)
C#CC[N@@]1C[C@@H]1S	0.0
C#CC[N@@]1C[C@H]1S	0.2

**C12H21P (±0.6 kcal/mol)**

isomer	enthalpy above the lowest of these (kcal/mol)
CP(C)[C@@H]1C=CCC[C@H]1C1CCC1	0.0
CP(C)/C=C/C=C/C=C/C(C)(C)C	0.2
CP(C)[C@@H]1CCC=C[C@H]1C1CCC1	0.3
C=C[C@@H](C[C@H](C=C)P(C)C)C1CC1	21.7

**C13H13NO (±0.7 kcal/mol)**

isomer	enthalpy above the lowest of these (kcal/mol)
NC(=O)[C@H]1C=C[C@@H](c2ccccc2)C=C1	0.0
N#Cc1ccc([C@@H]2CCC=C[C@H]2O)cc1	7.9
N#CC[C@@H]1CCC=C1Oc1ccccc1	16.5
N#Cc1ccc(C2=C[C@@H](CCO)C2)cc1	32.5
COc1ccc(C2=C[C@@H](CC#N)C2)cc1	38.3
COC[C@@H]1C=C(c2ccc(C#N)cc2)C1	41.9
COc1ccc([C@@H]2C=C(CC#N)C2)cc1	43.6
COCC1=C[C@@H](c2ccc(C#N)cc2)C1	46.0

**C9H10N4OS (±0.7 kcal/mol)**

isomer	enthalpy above the lowest of these (kcal/mol)
NC(=O)c1cc(CCc2nnc[nH]2)cs1	0.0
CO[C@@H]1NCSc2ncc3cn[nH]c3c21	24.8
CCOc1ccc(Cc2ncns2)nn1	29.9
Nc1cc(CO)ccc1Cc1nnns1	31.7
OCc1ccc(SCc2c[nH]cn2)nn1	32.0
CC(C)(C)c1nnc2nnsc2c1C=O	53.3

**C12H14OS (±0.6 kcal/mol)**

isomer	enthalpy above the lowest of these (kcal/mol)
C=C(C)/C=C/c1cccc([S@@](C)=O)c1	0.0
C=CC/C=C/c1cccc([S@@](C)=O)c1	7.8

**C7H11NO5 (±0.6 kcal/mol)**

isomer	enthalpy above the lowest of these (kcal/mol)
O=C(O)CCNC(=O)CCC(=O)O	0.0
CC(=O)NC[C@@H](OC(C)=O)C(=O)O	9.6
NC(=O)[C@@H](O)CC(=O)CCC(=O)O	10.2
CC(=O)NCC(=O)OCCC(=O)O	12.1
CC(=O)NCOC(=O)COC(C)=O	16.1
COC(=O)CC(=O)OCNC(C)=O	19.6
COC(=O)CN(C)C(=O)CC(=O)O	20.8
COC(=O)CNC(=O)CC(=O)OC	24.2
COC(=O)N1CCO[C@@H](C(=O)O)C1	31.9
COC(=O)[C@@H]1CN(C(=O)O)CCO1	32.2
COC(=O)COC(=N)CCC(=O)O	32.9
CC(=O)ON1CCO[C@@H](C(=O)O)C1	67.0